Reaction thermochemistry (calculated, isolated molecules, 298.15 K, from a machine-learned potential, ±0.03 eV)

reaction: type, heat of reaction (eV), Gibbs energy of reaction (eV)
- CCCC(C)(C)S(C)(=O)=O + ClCl -> CC(Cl)CC(C)(C)S(C)(=O)=O + Cl: chlorination of a saturated carbon, -1.324, -1.261
- O=Cc1cc(-c2ccccc2)n[nH]1 + OO -> O=C(O)c1cc(-c2ccccc2)n[nH]1 + O: oxidation of the C(=O)-H group with hydrogen peroxide, -3.770, -3.708
- O=C(O)C1CNCN1 + ClCl -> O=C(O)C1CNC(Cl)N1 + Cl: chlorination of a saturated carbon, -1.428, -1.439